**Calculated enthalpies of isomers of C11H20FN3O4S2 (isolated molecules, 298.15 K, machine-learned potential, ±0.013 eV)**

isomer: ΔH relative to the lowest isomer listed (eV)
- N[C@H]1CC[C@](S)(S(=O)(=O)CNO)[C@@]2(F)CCC[C@]12/C=N/O: 0.000
- N[C@H]1CC[C@](S)(S(=O)(=O)CNO)[C@@]2(F)CCC[C@@]12/C=N/O: 0.030
- N[C@H]1CC[C@](S)(S(=O)(=O)CNO)[C@]2(F)CCC[C@]12/C=N\O: 0.045
- N[C@H]1CC[C@](S)(S(=O)(=O)CNO)[C@@]2(F)CCC[C@@]12/C=N\O: 0.175